## Boat cut from germanium, Ge18H26, heated, 1.5 ps at each temperature, calculated

temperature (K)  bonds left from before heating  pieces  outcome
300              100%                            1       holds its shape
700              100%                            1       holds its shape
1100             100%                            1       holds its shape
1600             100%                            1       holds its shape
2200             90%                             2       loses a piece

Pieces at the end of 2200 K: Ge18H24 and H2

## Dog cut from germanium, Ge28H38, heated, 1.5 ps at each temperature

| temperature (K) | bonds left from before heating | pieces | outcome |
| --- | --- | --- | --- |
| 300 | 100% | 1 | holds its shape |
| 700 | 100% | 1 | holds its shape |
| 1100 | 100% | 1 | holds its shape |
| 1600 | 100% | 1 | holds its shape |
| 2200 | 88% | 1 | bends but holds |

## Dog cut from potassium bromide, K23Br23, heated, 1.5 ps at each temperature

| temperature (K) | bonds left from before heating | pieces | outcome |
| --- | --- | --- | --- |
| 300 | 99% | 1 | holds its shape |
| 700 | 99% | 1 | bends but holds |
| 1100 | 84% | 1 | rearranges |
| 1600 | 63% | 1 | loses its order |
| 2200 | 39% | 2 | loses its order and sheds a piece |

Pieces at the end of 2200 K: K20Br21 and K3Br2

Relaxed (Å):
K -9.08 -2.50 -3.02
K -9.54 -4.19 -7.22
Br -7.13 -3.82 -5.21
K -5.59 -1.34 -4.05
Br -6.39 -2.51 -1.09
Br -10.96 -2.12 -5.48
K -8.48 -0.38 -6.63
Br -8.08 0.51 -3.45
K -6.29 0.60 -0.95
Br -7.87 -2.43 -9.08
K -5.18 -2.86 -7.55
Br -2.85 -2.83 -5.06
K -3.36 -3.10 -1.83
Br -5.25 0.20 -6.78
K -2.52 0.41 -5.31
Br -3.35 0.23 -2.14
K 0.29 -2.98 -4.44
Br -0.29 -3.06 -1.29
Br 0.52 0.22 -4.59
K -0.20 0.12 -1.49
Br 3.40 -3.19 -3.91
K 2.83 -3.10 -0.79
K 3.55 -0.04 -3.83
Br 2.88 0.13 -0.72
K 8.88 -3.17 -9.29
Br 7.73 -3.28 -6.39
K 6.60 -3.33 -3.40
Br 5.90 -3.25 -0.20
Br 8.92 -0.06 -9.37
K 7.98 -0.12 -6.38
Br 6.72 0.04 -3.41
K 6.00 -0.10 -0.25
Br 11.83 -3.40 -8.37
K 10.77 -3.37 -5.39
Br 9.71 -3.40 -2.42
K 8.95 -3.36 0.64
Br 10.57 -3.41 3.30
K 11.83 -0.31 -8.33
Br 10.99 -0.12 -5.31
K 9.79 -0.25 -2.41
Br 9.03 -0.03 0.65
K 10.69 -0.32 3.29
K 12.49 -3.38 5.75
Br 14.39 -3.50 8.15
Br 12.59 -0.15 5.72
K 14.47 -0.54 8.08

## Fish cut from table salt, Na20Cl20, heated, 1.5 ps at each temperature

temperature (K)  bonds left from before heating  pieces  outcome
300              96%                             1       bends but holds
700              85%                             1       rearranges
1100             73%                             1       rearranges
1600             53%                             1       loses its order
2200             40%                             1       loses its order

Relaxed (Å):
Na (-8.86, 2.09, -1.13); Cl (-10.64, 0.22, -0.27); Na (-9.95, 1.31, 1.95); Cl (-8.91, 3.52, 1.14); Na (-5.15, -1.35, 2.31); Na (-8.61, -1.43, -0.37); Cl (-7.57, 0.10, 1.97); Na (-6.48, 2.71, 1.64); Cl (-6.20, -2.60, 0.17); Cl (-7.56, 0.08, -2.41); Na (-5.96, 0.20, -0.24); Na (-5.33, 1.33, -3.25); Cl (-5.85, 2.88, -1.04); Na (-3.79, -2.89, -0.85); Na (-1.83, -0.42, -3.23); Cl (-3.78, -0.29, -1.52); Na (-2.14, 0.06, 0.78); Cl (-4.22, 1.19, 1.84); Cl (-2.77, 2.17, -3.79); Na (-3.22, 2.55, -1.15); Na (1.09, -2.40, -3.00); Cl (-1.42, -3.02, -2.16); Cl (0.51, -0.12, -4.29); Na (-0.31, -3.00, 0.25); Cl (-2.55, -2.42, 1.55); Na (0.01, 2.31, -3.28); Cl (-0.76, 1.73, -0.67); Cl (3.53, -2.50, -3.69); Na (4.51, -1.79, -1.33); Na (3.24, 0.17, -3.95); Cl (1.77, -1.61, -0.44); Cl (2.56, 2.47, -2.55); Na (1.80, 1.10, -0.35); Cl (6.47, -1.64, 0.45); Cl (5.56, 0.39, -2.69); Na (6.00, 0.65, 1.65); Na (4.97, 2.48, -1.10); Cl (3.73, 1.78, 1.19); Na (7.65, 0.04, -1.19); Cl (7.39, 2.25, 0.10)

## Spider cut from potassium bromide, K19Br19, heated, 1.5 ps at each temperature

| temperature (K) | bonds left from before heating | pieces | outcome |
| --- | --- | --- | --- |
| 300 | 100% | 1 | bends but holds |
| 700 | 97% | 1 | bends but holds |
| 1100 | 94% | 1 | bends but holds |
| 1600 | 69% | 1 | loses its order |
| 2200 | 58% | 1 | loses its order |

Relaxed (Å):
K -6.30 -1.24 0.16
K -7.17 4.74 1.19
K -4.88 -5.14 -3.80
Br -5.85 -4.16 -0.88
Br -6.90 1.78 0.72
K -3.65 5.87 -3.04
Br -5.42 -8.02 -3.15
K -5.16 -7.29 -0.23
Br -2.38 -6.60 0.99
Br -2.23 -3.42 -3.58
K -2.71 -3.76 -0.37
K -2.57 -0.27 -3.39
Br -3.27 -0.60 -0.26
Br -3.29 2.80 -3.33
K -3.87 2.54 -0.19
Br -4.55 5.76 0.01
Br -0.75 6.56 -2.43
K -1.29 6.26 0.67
K 0.65 -6.14 1.32
K 0.85 -2.88 -2.85
Br 0.33 -3.17 0.33
Br 0.47 0.23 -2.78
K -0.12 0.03 0.39
K -0.12 3.40 -2.58
Br -0.87 3.10 0.63
K 5.30 -5.35 -1.58
Br 3.77 -5.79 1.02
K 3.38 -2.59 0.95
K 3.75 0.66 -2.13
Br 2.93 0.48 1.12
K 2.32 3.63 1.21
Br 1.67 6.68 1.41
Br 4.72 7.43 -3.69
K 2.44 7.02 -1.70
Br 3.92 -2.74 -2.19
Br 2.91 3.79 -1.87
Br 6.14 1.47 -3.85
K 5.42 4.46 -3.79

## Windmill cut from silicon carbide, C8H22Si8, heated, 1.5 ps at each temperature

| temperature (K) | bonds left from before heating | pieces | outcome |
| --- | --- | --- | --- |
| 300 | 100% | 1 | holds its shape |
| 700 | 100% | 1 | holds its shape |
| 1100 | 100% | 1 | holds its shape |
| 1600 | 100% | 1 | holds its shape |
| 2200 | 100% | 1 | holds its shape |